# Computed acidities (gas phase, 298.15 K, from a machine-learned potential, ±0.02 eV)

## Cc1cocc1C(N)=O

| ion formed | atom | deprotonation enthalpy (eV) |
| --- | --- | --- |
| Cc1cocc1C([NH-])=O | N | 15.379 |

## Cc1cocc1CO

| ion formed | atom | deprotonation enthalpy (eV) |
| --- | --- | --- |
| Cc1cocc1C[O-] | O | 16.132 |

## Cc1cocc1N

| ion formed | atom | deprotonation enthalpy (eV) |
| --- | --- | --- |
| Cc1cocc1[NH-] | N | 16.202 |